Heats of reaction, calculated (gas phase, 298.15 K, ±3 kJ/mol)

| reaction | type | ΔH (kJ/mol) |
| --- | --- | --- |
| CNC1CCCCC1F + chlorine (ClCl) -> CNC1CCCC(Cl)C1F + hydrogen chloride (Cl) | chlorination of a saturated carbon | -124.1 |
| CNC1CCCCC1F + chlorine (ClCl) -> CNC1C(F)CCCC1Cl + hydrogen chloride (Cl) | chlorination of a saturated carbon | -125.2 |
| CNC1CCCCCO1 + chlorine (ClCl) -> CNC1CCCCC(Cl)O1 + hydrogen chloride (Cl) | chlorination of a saturated carbon | -145.2 |
| CNC1CCCCCO1 + chlorine (ClCl) -> CNC1CCCC(Cl)CO1 + hydrogen chloride (Cl) | chlorination of a saturated carbon | -134.0 |
| CNC1CCCCN1 + chlorine (ClCl) -> CNC1NCCCC1Cl + hydrogen chloride (Cl) | chlorination of a saturated carbon | -137.2 |
| CNC1CCCCN1 + chlorine (ClCl) -> CNC1CC(Cl)CCN1 + hydrogen chloride (Cl) | chlorination of a saturated carbon | -131.7 |
| CNC1CCCCO1 + chlorine (ClCl) -> CNC1OCCCC1Cl + hydrogen chloride (Cl) | chlorination of a saturated carbon | -130.4 |
| CNC1CCCCO1 + chlorine (ClCl) -> ClCNC1CCCCO1 + hydrogen chloride (Cl) | chlorination of a saturated carbon | -140.3 |
| CNC1CCCCS1 + hydrogen peroxide (OO) -> CNC1CCCCS1=O + water (O) | oxidation of the sulfur atom with hydrogen peroxide | -224.0 |
| CNC1CCCCS1 + chlorine (ClCl) -> CNC1CCC(Cl)CS1 + hydrogen chloride (Cl) | chlorination of a saturated carbon | -134.1 |
| CNC1CCCCS1 + chlorine (ClCl) -> CNC1CC(Cl)CCS1 + hydrogen chloride (Cl) | chlorination of a saturated carbon | -132.1 |
| CNC1CCCCSC1 + chlorine (ClCl) -> CNC1CCC(Cl)CSC1 + hydrogen chloride (Cl) | chlorination of a saturated carbon | -124.9 |
| CNC1CCCCSC1 + chlorine (ClCl) -> CNC1CSCCCC1Cl + hydrogen chloride (Cl) | chlorination of a saturated carbon | -130.7 |
| CNC1CCCCSC1 + hydrogen peroxide (OO) -> CNC1CCCCS(=O)C1 + water (O) | oxidation of the sulfur atom with hydrogen peroxide | -208.8 |
| CNC1CCCN1 + chlorine (ClCl) -> CNC1CCC(Cl)N1 + hydrogen chloride (Cl) | chlorination of a saturated carbon | -157.4 |
| CNC1CCCN1 + chlorine (ClCl) -> ClCNC1CCCN1 + hydrogen chloride (Cl) | chlorination of a saturated carbon | -140.3 |
| CNC1CCCNCN1 + chlorine (ClCl) -> CNC1CCC(Cl)NCN1 + hydrogen chloride (Cl) | chlorination of a saturated carbon | -148.0 |
| CNC1CCCNCN1 + chlorine (ClCl) -> CNC1CCCNC(Cl)N1 + hydrogen chloride (Cl) | chlorination of a saturated carbon | -154.8 |
| CNC1CCCOC1O -> CNC1CCCOC1=O + hydrogen ([H][H]) | loss of hydrogen from the alcohol | 39.6 |
| CNC1CCCOC1O + chlorine (ClCl) -> CNC1(Cl)CCCOC1O + hydrogen chloride (Cl) | chlorination of a saturated carbon | -153.2 |
| CNC1CCCOC1O + chlorine (ClCl) -> CNC1C(Cl)CCOC1O + hydrogen chloride (Cl) | chlorination of a saturated carbon | -122.3 |
| CNC1CCCOC1O -> CNC1=COCCC1 + water (O) | loss of water | 55.5 |
| CNC1CCCS1 + chlorine (ClCl) -> ClCNC1CCCS1 + hydrogen chloride (Cl) | chlorination of a saturated carbon | -137.4 |
| CNC1CCCS1 + hydrogen peroxide (OO) -> CNC1CCCS1=O + water (O) | oxidation of the sulfur atom with hydrogen peroxide | -218.9 |
| CNC1CCCS1 + chlorine (ClCl) -> CNC1CC(Cl)CS1 + hydrogen chloride (Cl) | chlorination of a saturated carbon | -127.8 |
| CNC1CCCSC1 + chlorine (ClCl) -> CNC1(Cl)CCCSC1 + hydrogen chloride (Cl) | chlorination of a saturated carbon | -151.5 |
| CNC1CCCSC1 + chlorine (ClCl) -> CNC1CCCSC1Cl + hydrogen chloride (Cl) | chlorination of a saturated carbon | -129.7 |
| CNC1CCCSC1 + hydrogen peroxide (OO) -> CNC1CCCS(=O)C1 + water (O) | oxidation of the sulfur atom with hydrogen peroxide | -218.0 |
| CNC1CCNC1 + chlorine (ClCl) -> CNC1(Cl)CCNC1 + hydrogen chloride (Cl) | chlorination of a saturated carbon | -155.4 |
| CNC1CCNC1 + chlorine (ClCl) -> CNC1CCNC1Cl + hydrogen chloride (Cl) | chlorination of a saturated carbon | -157.3 |